Tautomers (calculated, gas phase, 298.15 K, ±0.4 to 1 kcal/mol)

tautomer A                                      tautomer B                                          ΔH (A to B) (kcal/mol)  ΔG (A to B) (kcal/mol)
C=CCc1nsc2cc(C)c(C(Cc3nnns3)C(C)=O)cc12         C=CCc1nsc2cc(C)c(C(Cc3nnns3)=C(C)O)cc12             9.1                     9.3
C=CCc1nsc2cc(C)c(C(Cc3nnns3)C(C)=O)cc12         C=CCc1nsc2cc(C)c(C(Cc3nnns3)C(=C)O)cc12             13.0                    14.0
C=CN(O)c1cc2nncnc2cc1C(=O)Nc1ccnnn1             C=CN(O)c1cc2nncnc2cc1C(O)=Nc1ccnnn1                 7.9                     7.7
C=CN(O)c1cc2nncnc2cc1C(=O)Nc1ccnnn1             C=CN(O)c1cc2nncnc2cc1C(=O)N=c1ccnn[nH]1             4.4                     4.5
C=CN(O)c1cc2nncnc2cc1C(=O)Nc1ccnnn1             C=CN(O)c1cc2nncnc2cc1C(=O)N=c1cc[nH]nn1             16.0                    15.4
C=CN(c1cnc(NC)c(OC)n1)C(F)(F)c1nnc(N(C)C)[nH]1  C=CN(c1cnc(NC)c(OC)n1)C(F)(F)c1n[nH]c(N(C)C)n1      -4.4                    -4.4
C=CN(c1cnc(NC)c(OC)n1)C(F)(F)c1nnc(N(C)C)[nH]1  C=CN(c1c[nH]c(=NC)c(OC)n1)C(F)(F)c1n[nH]c(N(C)C)n1  11.3                    12.0
C=CN(c1cnc(NC)c(OC)n1)C(F)(F)c1nnc(N(C)C)[nH]1  C=CN(c1c[nH]c(=NC)c(OC)n1)C(F)(F)c1nnc(N(C)C)[nH]1  15.5                    16.1
C=CN(c1cnc(NC)c(OC)n1)C(F)(F)c1nnc(N(C)C)[nH]1  C=CN(c1c[nH]c(=NC)c(OC)n1)C(F)(F)c1nc(N(C)C)n[nH]1  10.7                    11.5
C=CN1CCCCC1(Oc1n[nH]nc1O)S(C)(=O)=O             C=CN1CCCCC1(Oc1n[nH][nH]c1=O)S(C)(=O)=O             10.8                    10.0
C=CN1CCCCC1(Oc1n[nH]nc1O)S(C)(=O)=O             C=CN1CCCCC1(Oc1[nH]nnc1O)S(C)(=O)=O                 5.1                     4.8
C=CN1CCCCC1(Oc1n[nH]nc1O)S(C)(=O)=O             C=CN1CCCCC1(Oc1nn[nH]c1O)S(C)(=O)=O                 -0.7                    -0.4
C=CNC(=O)C(SC)c1nnc(NC(=O)c2cnsn2)[nH]1         C=CNC(O)=C(SC)c1nnc(NC(=O)c2cnsn2)[nH]1             5.6                     5.5
C=CNC(=O)C(SC)c1nnc(NC(=O)c2cnsn2)[nH]1         C=CNC(O)=C(SC)c1nc(=NC(=O)c2cnsn2)[nH][nH]1         18.0                    18.1
C=CNC(=O)C(SC)c1nnc(NC(=O)c2cnsn2)[nH]1         CC=NC(=O)C(SC)c1nc(NC(=O)c2cnsn2)n[nH]1             5.3                     4.4
C=CNC(=O)C(SC)c1nnc(NC(=O)c2cnsn2)[nH]1         CC=NC(=O)C(SC)c1nnc(N=C(O)c2cnsn2)[nH]1             12.3                    12.2
C=CNC(=O)c1ccco1                                C=CN=C(O)c1ccco1                                    14.4                    14.4
C=CNCc1nncs1                                    CC=NCc1nncs1                                        -5.0                    -5.8
C=COB(O)c1ncc(NN)cc1C#Cc1[nH]nnc1CCO            C=COB(O)c1ncc(NN)cc1C#Cc1n[nH]nc1CCO                -0.5                    -1.3
C=COB(O)c1ncc(NN)cc1C#Cc1[nH]nnc1CCO            C=COB(O)c1ncc(NN)cc1C#Cc1nn[nH]c1CCO                1.2                     1.0
C=COC(=O)CC(COC(F)(F)F)c1nc(B(O)O)no1           C=COC(O)=CC(COC(F)(F)F)=C1N=C(B(O)O)NO1             48.9                    48.9
C=COC(=O)CC(COC(F)(F)F)c1nc(B(O)O)no1           C=COC(=O)CC(COC(F)(F)F)=C1N=C(B(O)O)NO1             25.2                    24.9
C=COC(=O)CC(COC(F)(F)F)c1nc(B(O)O)no1           C=COC(O)=CC(COC(F)(F)F)=C1NC(B(O)O)=NO1             38.7                    38.5
C=COC(=O)CC(COC(F)(F)F)c1nc(B(O)O)no1           C=COC(O)=CC(COC(F)(F)F)c1nc(B(O)O)no1               23.8                    23.6